# Bond strengths (calculated, gas phase, 298.15 K, machine-learned potential, ±3 kJ/mol)

## CP(CCl)c1nc(Oc2nnns2)n(C=O)n1

| bond | radicals formed | bond dissociation enthalpy (kJ/mol) |
| --- | --- | --- |
| C-H | [CH2]P(CCl)c1nc(Oc2nnns2)n(C=O)n1 + [H] | 419.8 |
| C-H | CP(CCl)c1nc(Oc2nnns2)n([C]=O)n1 + [H] | 410.7 |
| C-H | CP([CH]Cl)c1nc(Oc2nnns2)n(C=O)n1 + [H] | 401.0 |
| C-P | C[P]CCl + O=Cn1n[c]nc1Oc1nnns1 | 399.6 |
| C-O | CP(CCl)c1n[c]n(C=O)n1 + [O]c1nnns1 | 363.9 |
| C-N | CP(CCl)C1=N[N]C(Oc2nnns2)=N1 + [CH]=O | 348.0 |
| C-Cl | [CH2]P(C)c1nc(Oc2nnns2)n(C=O)n1 + [Cl] | 334.3 |
| C-O | CP(CCl)c1nc([O])n(C=O)n1 + [c]1nnns1 | 324.9 |
| C-P | [CH3] + O=Cn1nc([P]CCl)nc1Oc1nnns1 | 312.1 |
| C-P | C[P]c1nc(Oc2nnns2)n(C=O)n1 + [CH2]Cl | 289.0 |

## CP(CCl)c1nc2cnc(Br)cc2n1C(Cc1nncs1)OCO

| bond | radicals formed | bond dissociation enthalpy (kJ/mol) |
| --- | --- | --- |
| C-H | CP(CCl)c1nc2cnc(Br)[c]c2n1C(Cc1nncs1)OCO + [H] | 478.9 |
| C-H | CP(CCl)c1nc2cnc(Br)cc2n1C(Cc1nn[c]s1)OCO + [H] | 470.5 |
| C-H | CP(CCl)c1nc2[c]nc(Br)cc2n1C(Cc1nncs1)OCO + [H] | 454.5 |
| C-C | [CH2]C(OCO)n1c(P(C)CCl)nc2cnc(Br)cc21 + [c]1nncs1 | 452.2 |
| O-H | CP(CCl)c1nc2cnc(Br)cc2n1C(Cc1nncs1)OC[O] + [H] | 438.8 |
| C-H | [CH2]P(CCl)c1nc2cnc(Br)cc2n1C(Cc1nncs1)OCO + [H] | 420.5 |
| C-O | [CH2]OC(Cc1nncs1)n1c(P(C)CCl)nc2cnc(Br)cc21 + [OH] | 415.5 |
| C-H | CP(CCl)c1nc2cnc(Br)cc2n1C(Cc1nncs1)O[CH]O + [H] | 407.4 |
| C-H | CP(CCl)c1nc2cnc(Br)cc2n1[C](Cc1nncs1)OCO + [H] | 399.8 |
| C-H | CP([CH]Cl)c1nc2cnc(Br)cc2n1C(Cc1nncs1)OCO + [H] | 399.4 |
| C-P | C[P]CCl + OCOC(Cc1nncs1)n1[c]nc2cnc(Br)cc21 | 388.5 |
| C-H | CP(CCl)c1nc2cnc(Br)cc2n1C([CH]c1nncs1)OCO + [H] | 385.8 |
| C-O | CP(CCl)c1nc2cnc(Br)cc2n1C([O])Cc1nncs1 + [CH2]O | 384.1 |
| C-N | CP(CCl)C1=Nc2cnc(Br)cc2[N]1 + OCO[CH]Cc1nncs1 | 363.7 |
| C-O | CP(CCl)c1nc2cnc(Br)cc2n1[CH]Cc1nncs1 + [O]CO | 362.5 |
| C-C | CP(CCl)c1nc2cnc(Br)cc2n1[CH]OCO + [CH2]c1nncs1 | 338.6 |
| C-Cl | [CH2]P(C)c1nc2cnc(Br)cc2n1C(Cc1nncs1)OCO + [Cl] | 335.4 |
| C-Br | CP(CCl)c1nc2cn[c]cc2n1C(Cc1nncs1)OCO + [Br] | 321.3 |
| C-P | [CH3] + OCOC(Cc1nncs1)n1c([P]CCl)nc2cnc(Br)cc21 | 304.6 |
| C-P | C[P]c1nc2cnc(Br)cc2n1C(Cc1nncs1)OCO + [CH2]Cl | 285.5 |